# Calculated enthalpies of isomers (gas phase, 298.15 K)

## C12H18O (±2 kJ/mol)

| isomer | enthalpy above the lowest of these (kJ/mol) |
| --- | --- |
| C#C/C=C\CO[C@H](C=C)C(C)(C)C | 319.6 |
| C=CO[C@H](C#CC)/C=C/C(C)(C)C | 310.1 |
| C=CC/C=C/O[C@H](C=C)C1CCC1 | 305.4 |
| O=C1[C@H](C2CCC2)CC[C@H]1C1CC1 | 172.1 |
| CC(=O)CC1=CCC[C@H]1C1CCC1 | 128.4 |
| CCc1cc(C2CC2)oc1C(C)C | 127.6 |
| CC(C)(C)C[C@H](O)c1ccccc1 | 4.7 |
| CC(C)C[C@H](O)Cc1ccccc1 | 0.0 |

## C10H11FN2 (±1 kJ/mol)

| isomer | enthalpy above the lowest of these (kJ/mol) |
| --- | --- |
| NC/N=C\C=C/c1ccc(F)cc1 | 26.4 |
| NC/N=C\C=C\c1ccc(F)cc1 | 13.7 |
| NC/N=C/C=C\c1ccc(F)cc1 | 13.3 |
| NC/N=C/C=C/c1ccc(F)cc1 | 0.0 |

## C4H9F3O2Si (±1.9 kJ/mol)

| isomer | enthalpy above the lowest of these (kJ/mol) |
| --- | --- |
| FC(F)(F)COCOC[SiH3] | 151.9 |
| OCCCO[SiH2]C(F)(F)F | 0.0 |